**Computed geometry and vibrations (gas phase, Å, at the energy minimum)**

CN(C)c1cn(CCO)nn1, C6H12N4O

Vibrational wavenumbers, cm⁻¹: 21, 60, 121, 136, 179, 191, 218, 236, 302, 323, 376, 398, 472, 545, 602, 605, 667, 697, 719, 746, 899, 951, 962, 1044, 1063, 1085, 1102, 1117, 1130, 1168, 1181, 1221, 1244, 1254, 1279, 1298, 1341, 1393, 1407, 1425, 1447, 1464, 1471, 1487, 1497, 1499, 1505, 1507, 1509, 1522, 1628, 2968, 2986, 3022, 3061, 3083, 3102, 3104, 3118, 3132, 3166, 3294, 3736
Zero-point energy: 511.3 kJ/mol
Entropy at 298.15 K (vibrations below 60 cm^-1 counted as 60): 434.5 J/(mol K)
Rotational constants (GHz): 3.340, 0.554, 0.488

23
C6H12N4O
N -0.674 -0.231 1.225
H 0.015 3.141 2.845
H 1.448 3.680 1.066
C 0.143 0.687 0.651
H -0.066 -3.997 -2.215
N -0.814 -1.240 0.400
H 0.413 3.222 -0.303
H 1.986 2.433 -0.055
H 0.544 -3.562 -0.613
H -1.329 2.792 1.733
N -0.097 -0.985 -0.690
N 0.523 1.842 1.310
C 0.513 0.222 -0.597
C -0.102 -1.909 -1.816
H 0.838 -1.769 -2.349
H -1.658 -3.059 -0.112
H -0.929 -1.660 -2.479
H 1.133 0.615 -1.380
C -0.458 2.366 2.246
C 1.115 2.845 0.453
H -0.798 1.568 2.897
O -1.515 -3.650 -0.862
C -0.233 -3.350 -1.354

FC(F)(F)OCOCOCOC(F)(F)F, C5H6F6O4

Vibrational wavenumbers, cm⁻¹: 19, 24, 33, 47, 56, 84, 106, 172, 208, 249, 285, 357, 403, 432, 443, 464, 512, 516, 606, 617, 620, 644, 656, 686, 693, 858, 873, 970, 987, 1039, 1055, 1091, 1144, 1159, 1192, 1199, 1206, 1221, 1269, 1284, 1313, 1317, 1333, 1361, 1366, 1437, 1464, 1475, 1519, 1532, 1534, 3073, 3083, 3093, 3146, 3158, 3180
Zero-point energy: 358.1 kJ/mol
Entropy at 298.15 K (vibrations below 60 cm^-1 counted as 60): 509.4 J/(mol K)
Rotational constants (GHz): 1.038, 0.318, 0.285

21
C5H6F6O4
H -1.840 -1.264 -0.249
F 0.983 2.175 -0.886
H 0.656 0.275 -2.888
O -1.202 -0.720 2.207
O -0.502 -0.284 -1.352
C 0.722 -0.345 -1.998
C -1.929 0.400 2.312
O 1.797 0.120 -1.174
F -1.255 1.394 2.899
H -0.732 -2.325 -1.182
O 0.055 -1.611 0.496
F 2.402 1.836 -2.457
C 0.015 -0.607 1.448
C -0.818 -1.418 -0.585
F 3.029 1.709 -0.399
F -2.999 0.134 3.037
H 0.993 -1.369 -2.247
H 0.074 0.384 1.000
C 2.042 1.439 -1.232
F -2.332 0.863 1.122
H 0.841 -0.787 2.125